Calculated electron affinities of radicals (isolated molecules, 298.15 K, from a machine-learned potential, ±3 kJ/mol)

radical,anion,electron affinity (kJ/mol)
[CH2]C(=O)Nc1ccc2cccc(OC)c2c1,[CH2-]C(=O)Nc1ccc2cccc(OC)c2c1,193.3
[CH2]C(=O)c1ccc2cccc(OC)c2c1,[CH2-]C(=O)c1ccc2cccc(OC)c2c1,198.8
[CH2]C(=O)Oc1ccc2cccc(OC)c2c1,[CH2-]C(=O)Oc1ccc2cccc(OC)c2c1,213.4
COc1cccc2ccc([N]C(C)=O)cc12,COc1cccc2ccc([N-]C(C)=O)cc12,253.2
COc1cccc2ccc(C([O])=O)cc12,COc1cccc2ccc(C(=O)[O-])cc12,345.9